Reaction enthalpies from bond strengths, computed (isolated molecules, 298.15 K, bond dissociation enthalpies in kJ/mol, ±1.9 kJ/mol)

COC=CC(C)=O + methane, C -> dimethyl ether, COC + C=CC(C)=O
Broken: O-C in COC=CC(C)=O 430, C-H in methane, C 438
Formed: O-C in dimethyl ether, COC 349, C-H in C=CC(C)=O 463
ΔH = 868 - 812 = 56 kJ/mol